Bond dissociation enthalpy by substituent (computed, isolated molecules, 298.15 K, ±0.5 kcal/mol)

substituent: molecule | product | bond dissociation enthalpy (kcal/mol)
dimethylamino: CN(C)COC(=O)CF | CN(C)CO[C]=O + [CH2]F | 88.8
amino: NCOC(=O)CF | NCO[C]=O + [CH2]F | 89.6
methoxy: COCOC(=O)CF | COCO[C]=O + [CH2]F | 89.7
dimethylphosphino: CP(C)COC(=O)CF | CP(C)CO[C]=O + [CH2]F | 90.4
ethyl: CCCOC(=O)CF | CCCO[C]=O + [CH2]F | 90.6
isopropyl: CC(C)COC(=O)CF | CC(C)CO[C]=O + [CH2]F | 90.6
methyl: CCOC(=O)CF | CCO[C]=O + [CH2]F | 90.6
cyclopropyl: O=C(CF)OCC1CC1 | O=[C]OCC1CC1 + [CH2]F | 90.6
fluoro: O=C(CF)OCF | O=[C]OCF + [CH2]F | 90.6
methylthio: CSCOC(=O)CF | CSCO[C]=O + [CH2]F | 90.7
phenyl: O=C(CF)OCc1ccccc1 | O=[C]OCc1ccccc1 + [CH2]F | 90.7
tert-butyl: CC(C)(C)COC(=O)CF | CC(C)(C)CO[C]=O + [CH2]F | 90.7
vinyl: C=CCOC(=O)CF | C=CCO[C]=O + [CH2]F | 90.8
aminomethyl: NCCOC(=O)CF | NCCO[C]=O + [CH2]F | 90.8
4-fluorophenyl: O=C(CF)OCc1ccc(F)cc1 | O=[C]OCc1ccc(F)cc1 + [CH2]F | 90.8
chloro: O=C(CF)OCCl | O=[C]OCCl + [CH2]F | 90.8
benzyl: O=C(CF)OCCc1ccccc1 | O=[C]OCCc1ccccc1 + [CH2]F | 90.8
acetoxy: CC(=O)OCOC(=O)CF | CC(=O)OCO[C]=O + [CH2]F | 90.9
H: COC(=O)CF | CO[C]=O + [CH2]F | 90.9
hydroxymethyl: O=C(CF)OCCO | O=[C]OCCO + [CH2]F | 91.0
bromo: O=C(CF)OCBr | O=[C]OCBr + [CH2]F | 91.0
ethynyl: C#CCOC(=O)CF | C#CCO[C]=O + [CH2]F | 91.1
acetamido: CC(=O)NCOC(=O)CF | CC(=O)NCO[C]=O + [CH2]F | 91.4
mercapto: O=C(CF)OCS | O=[C]OCS + [CH2]F | 91.4
hydroxy: O=C(CF)OCO | O=[C]OCO + [CH2]F | 91.6
methylsulfonyl: CS(=O)(=O)COC(=O)CF | CS(=O)(=O)CO[C]=O + [CH2]F | 91.8
carbamoyl: NC(=O)COC(=O)CF | NC(=O)CO[C]=O + [CH2]F | 91.8
trifluoromethyl: O=C(CF)OCC(F)(F)F | O=[C]OCC(F)(F)F + [CH2]F | 91.9
cyano: N#CCOC(=O)CF | N#CCO[C]=O + [CH2]F | 92.0
methoxycarbonyl: COC(=O)COC(=O)CF | COC(=O)CO[C]=O + [CH2]F | 92.4
acetyl: CC(=O)COC(=O)CF | CC(=O)CO[C]=O + [CH2]F | 92.4
carboxy: O=C(O)COC(=O)CF | O=[C]OCC(=O)O + [CH2]F | 92.5
formyl: O=CCOC(=O)CF | O=[C]OCC=O + [CH2]F | 92.5
nitro: O=C(CF)OC[N+](=O)[O-] | O=[C]OC[N+](=O)[O-] + [CH2]F | 93.7